## Reaction enthalpies from bond strengths, computed (isolated molecules, 298.15 K, bond dissociation enthalpies in kcal/mol, ±0.4 kcal/mol)

O=C1CC1CCl + hydrogen, [H][H] → hydrogen chloride, Cl + CC1CC1=O: ΔH -16.3 kcal/mol
  broken: Cl-C in O=C1CC1CCl 81.0, H-H in hydrogen, [H][H] 104.1
  formed: Cl-H in hydrogen chloride, Cl 103.0, C-H in CC1CC1=O 98.4